**Tautomers (computed, gas phase, 298.15 K, ±0.4 to 1 kcal/mol)**

tautomer A: tautomer B, ΔH (A to B) (kcal/mol), ΔG (A to B) (kcal/mol)
- O=NCCc1cc(C(=O)O)cc(C(F)F)c1: O=C(O)c1cc(CC=NO)cc(C(F)F)c1, -15.5, -15.3
- O=C(O)C1=NCC(=S)C1: O=C(O)c1cc(S)c[nH]1, -20.8, -21.1
- O=C(O)C1C=C(S)C=N1: O=C(O)c1cc(S)c[nH]1, -21.2, -21.2
- O=C(O)C1=NC=C(S)C1: O=C(O)c1cc(S)c[nH]1, -18.0, -18.0
- O=C(O)C1=NCC(S)=C1: O=C(O)c1cc(S)c[nH]1, -16.1, -16.2
- O=NCSc1ccc(C(O)C(=NO)c2conn2)c(C(=O)O)c1: O=C(O)c1cc(SC=NO)ccc1C(O)C(=NO)c1conn1, -17.1, -17.1
- O=NC(c1conn1)C(O)c1ccc(SC=NO)cc1C(=O)O: O=C(O)c1cc(SC=NO)ccc1C(O)C(=NO)c1conn1, -22.1, -21.3
- O=NCSc1ccc(C(O)C(N=O)c2conn2)c(C(=O)O)c1: O=C(O)c1cc(SC=NO)ccc1C(O)C(=NO)c1conn1, -38.9, -38.1